# Computed reaction thermochemistry (gas phase, 298.15 K, ±3 kJ/mol)

reaction                                           reaction enthalpy (kJ/mol)
CC#CC(Cl)OCC(C)(C)C + Cl ⇌ CC#CCOCC(C)(C)C + ClCl  130